Enthalpies of isomers, computed (isolated molecules, 298.15 K)

**C6H11NO2S (±0.009 eV)**

isomer: enthalpy above the lowest of these (eV)
COCC[C@@H](C#N)[S@](C)=O: 0.000
COCC[C@@H](C#N)[S@@](C)=O: 0.006

**C13H15NO (±0.03 eV)**

CC(C)c1nc(Cc2ccccc2)co1: 0.000
CC(C)/C=C(\O)Cc1ccc(C#N)cc1: 0.431
C=C/C=C(\C(=O)N(C)C)c1ccccc1: 0.746
COc1ccc([C@@H](C#N)CC2CC2)cc1: 1.428
C=CO[C@@H](/C=C/c1ccncc1)C(=C)C: 2.034

**C11H10N2 (±0.02 eV)**

N#Cc1ccc(/C=C/C=C/N)cc1: 0.000
N#Cc1ccc(C=C=CCN)cc1: 0.909
N#CCC=C=CCc1ccncc1: 1.222

**C11H16O (±0.02 eV)**

CC(C)(O)CCc1ccccc1: 0.000
CC(C)(CO)Cc1ccccc1: 0.125
C[C@@H](O)CCCc1ccccc1: 0.149
CC(C)(CCO)c1ccccc1: 0.274
CCC(C)(C)Oc1ccccc1: 0.353
CC[C@@H](C)c1ccc(OC)cc1: 0.493
COC(C)(C)Cc1ccccc1: 0.499
COCC(C)(C)c1ccccc1: 0.654
C=C(C)C(=C)CO/C=C/C1CC1: 3.111
C=CC/C=C\OCC(=C)C1CC1: 3.321
C#CCC(=C)CO/C=C/C(C)C: 3.446
C#CC/C=C\OCC(=C)C(C)C: 3.479